Proton affinities (computed, isolated molecules, 298.15 K, machine-learned potential, ±3 kJ/mol):

C[Si](C)(CCC(O)C(F)(F)F)c1ccccc1NCS(C)(=O)=O:

{"ion_formed": "C[Si](C)(CCC(O)C(F)(F)F)c1ccccc1[NH2+]CS(C)(=O)=O", "atom": "N", "proton_affinity_kj_per_mol": 910.5}

C[Si](C)(CCCO)c1ccccc1:

{"ion_formed": "C[Si](C)(CCC[OH2+])c1ccccc1", "atom": "O", "proton_affinity_kj_per_mol": 856.8}